Calculated bonds broken and formed (isolated molecules, 298.15 K, bond dissociation enthalpies in kJ/mol, ±2 kJ/mol)

CCc1cccc(C(=O)OCC(=O)O)c1 + hydrogen fluoride (F) → O=C(O)F + CCc1cccc(C(=O)OC)c1
Broken: C-C in CCc1cccc(C(=O)OCC(=O)O)c1 373.7, F-H in hydrogen fluoride (F) 570.3
Formed: C-F in O=C(O)F 508.9, C-H in CCc1cccc(C(=O)OC)c1 414.6
ΔH = 944.0 - 923.5 = 20.5 kJ/mol

C=CC(O)C(=O)OCS(C)(=O)=O + water (O) → CS(=O)(=O)CO + C=CC(O)C(=O)O
Broken: C-O in C=CC(O)C(=O)OCS(C)(=O)=O 378.5, O-H in water (O) 496.4
Formed: C-O in CS(=O)(=O)CO 406.3, O-H in C=CC(O)C(=O)O 470.2
ΔH = 874.9 - 876.5 = -1.6 kJ/mol

CC(=O)CCCCBr + hydrogen peroxide (OO) → water (O) + O=C(CO)CCCCBr
Broken: H-C in CC(=O)CCCCBr 403.2, O-O in hydrogen peroxide (OO) 209.5
Formed: H-O in water (O) 496.4, C-O in O=C(CO)CCCCBr 374.7
ΔH = 612.7 - 871.1 = -258.4 kJ/mol